Computed bonds broken and formed (gas phase, 298.15 K, bond dissociation enthalpies in kJ/mol, machine-learned potential, ±2 kJ/mol):

COc1ncccc1C=O + OO → COc1ncccc1O + O=CO: ΔH -306.6 kJ/mol
  broken: C-C in COc1ncccc1C=O 418.0, O-O in OO 209.5
  formed: C-O in COc1ncccc1O 477.3, C-O in O=CO 456.8

CCC1CC(=O)N(C(=O)O)C1 + Br → CCBr + O=C(O)N1CCCC1=O: ΔH 23.4 kJ/mol
  broken: C-C in CCC1CC(=O)N(C(=O)O)C1 366.4, Br-H in Br 364.7
  formed: C-Br in CCBr 296.5, C-H in O=C(O)N1CCCC1=O 411.2